# Geometry (computed, isolated molecules, Å, at the energy minimum)

20
C7H11BrO
H -0.86 1.20 2.01
H 2.65 -1.00 -0.86
C -0.78 1.67 1.02
H -1.77 2.01 0.73
H 1.07 -2.49 -1.89
H -0.92 -1.13 1.03
C -0.30 0.64 0.01
H -1.20 -2.56 -0.90
H 1.78 1.20 -0.12
C -0.78 -1.57 -1.07
H -0.41 1.08 -0.99
Br 1.72 -0.03 2.00
O 0.05 2.82 1.08
H -1.23 -1.21 -2.00
H -2.19 -0.39 0.07
C 0.71 -1.68 -1.26
H 0.79 2.61 1.65
C 1.59 -0.85 -0.71
C -1.12 -0.64 0.08
C 1.18 0.32 0.11
SMILES: OC[C@@H]1CCC=C[C@@H]1Br